Computed reaction enthalpies from bond strengths (isolated molecules, 298.15 K, bond dissociation enthalpies in kJ/mol, ±2 kJ/mol):

COCc1ccc(C#N)o1 + chlorine (ClCl) -> N#Cc1ccc(COCCl)o1 + hydrogen chloride (Cl); broken C-H in COCc1ccc(C#N)o1 406, Cl-Cl in chlorine (ClCl) 242; formed C-Cl in N#Cc1ccc(COCCl)o1 352, H-Cl in hydrogen chloride (Cl) 431; ΔH 648 - 783 = -135 kJ/mol